Calculated bond lengths and angles (gas phase, atoms numbered as in the SMILES, hydrogens last):

Oc1cc(Br)ccn1:

bond    length (Å)
O1-C2   1.346
C2:C3   1.398
C3:C4   1.378
C4-Br5  1.882
C4:C6   1.393
C6:C7   1.383
C7:N8   1.340
N8:C2   1.321

angle      value (degrees)
O1-C2-C3   117.8
O1-C2-N8   117.6
C3-C2-N8   124.6
C2-C3-C4   116.5
C3-C4-Br5  119.5
C3-C4-C6   120.7
Br5-C4-C6  119.7
C4-C6-C7   117.1
C6-C7-N8   123.9
C7-N8-C2   117.1

Oc1cc(C2CCC2)ccn1:

bond     length (Å)
O1-C2    1.350
C2:C3    1.397
C3:C4    1.384
C4-C5    1.494
C5-C6    1.550
C6-C7    1.543
C7-C8    1.543
C4:C9    1.403
C9:C10   1.380
C10:N11  1.343
N11:C2   1.320
C8-C5    1.550

angle      value (degrees)
O1-C2-C3   118.1
O1-C2-N11  117.4
C3-C2-N11  124.5
C2-C3-C4   118.5
C3-C4-C5   120.9
C3-C4-C9   117.6
C5-C4-C9   121.5
C4-C5-C6   119.8
C4-C5-C8   119.9
C6-C5-C8   87.5
C5-C6-C7   88.2
C6-C7-C8   87.9
C7-C8-C5   88.2
C4-C9-C10  119.0

Br[P@@H]CC1CCC1:

bond    length (Å)
Br1-P2  2.236
P2-C3   1.841
C3-C4   1.512
C4-C5   1.547
C5-C6   1.544
C6-C7   1.545
C7-C4   1.545

angle      value (degrees)
Br1-P2-C3  101.2
P2-C3-C4   117.3
C3-C4-C5   118.7
C3-C4-C7   119.1
C5-C4-C7   88.1
C4-C5-C6   88.0
C5-C6-C7   88.3
C6-C7-C4   88.0

C#CCC[P@@H]C(F)F:

bond   length (Å)
C1#C2  1.206
C2-C3  1.462
C3-C4  1.532
C4-P5  1.851
P5-C6  1.865
C6-F7  1.363
C6-F8  1.363

angle     value (degrees)
C1-C2-C3  178.6
C2-C3-C4  112.7
C3-C4-P5  112.5
C4-P5-C6  100.4
P5-C6-F7  113.0
P5-C6-F8  107.7
F7-C6-F8  106.8

C#CCC[P@@H]C=O:

bond   length (Å)
C1#C2  1.206
C2-C3  1.462
C3-C4  1.532
C4-P5  1.839
P5-C6  1.842
C6=O7  1.210

angle     value (degrees)
C1-C2-C3  178.4
C2-C3-C4  112.6
C3-C4-P5  116.7
C4-P5-C6  99.5
P5-C6-O7  124.0

C#CCC[P@@H]CC#N:

bond   length (Å)
C1#C2  1.206
C2-C3  1.463
C3-C4  1.532
C4-P5  1.848
P5-C6  1.866
C6-C7  1.454
C7#N8  1.157

angle     value (degrees)
C1-C2-C3  179.1
C2-C3-C4  113.1
C3-C4-P5  113.1
C4-P5-C6  102.5
P5-C6-C7  113.7
C6-C7-N8  176.9